# Computed torsional profiles of CS(=O)(=O)[C@@H]1COCO1 (isolated molecules, the rest relaxed at each angle, atoms numbered as in the SMILES, hydrogens last, machine-learned potential, ±0.4 kJ/mol)

| C1-S2-C5-C6 angle (degrees) | relative energy (kJ/mol) |
| --- | --- |
| 0 | 27 |
| 15 | 24 |
| 30 | 29 |
| 45 | 21 |
| 60 | 15 |
| 75 | 13 |
| 90 | 16 |
| 105 | 19 |
| 120 | 19 |
| 135 | 14 |
| 150 | 7 |
| 165 | 1 |
| 180 | 0 |
| 195 | 4 |
| 210 | 12 |
| 225 | 21 |
| 240 | 27 |
| 255 | 27 |
| 270 | 24 |
| 285 | 19 |
| 300 | 18 |
| 315 | 22 |
| 330 | 29 |
| 345 | 34 |